Deprotonation enthalpy by substituent (computed, isolated molecules, 298.15 K, from a machine-learned potential, ±0.02 eV)

substituent: molecule, product, deprotonation enthalpy (eV)
- nitro: CN(CC(=O)O)C(=O)C[N+](=O)[O-], CN([CH-]C(=O)O)C(=O)C[N+](=O)[O-], 14.753
- carboxy: CN(CC(=O)O)C(=O)CC(=O)O, CN([CH-]C(=O)O)C(=O)CC(=O)O, 14.832
- cyano: CN(CC(=O)O)C(=O)CC#N, CN([CH-]C(=O)O)C(=O)CC#N, 14.860
- methylsulfonyl: CN(CC(=O)O)C(=O)CS(C)(=O)=O, CN([CH-]C(=O)O)C(=O)CS(C)(=O)=O, 14.916
- trifluoromethyl: CN(CC(=O)O)C(=O)CC(F)(F)F, CN([CH-]C(=O)O)C(=O)CC(F)(F)F, 14.963
- formyl: CN(CC(=O)O)C(=O)CC=O, CN([CH-]C(=O)O)C(=O)CC=O, 15.026
- mercapto: CN(CC(=O)O)C(=O)CS, CN([CH-]C(=O)O)C(=O)CS, 15.074
- bromo: CN(CC(=O)O)C(=O)CBr, CN([CH-]C(=O)O)C(=O)CBr, 15.082
- acetamido: CC(=O)NCC(=O)N(C)CC(=O)O, CC(=O)NCC(=O)N(C)[CH-]C(=O)O, 15.083
- carbamoyl: CN(CC(=O)O)C(=O)CC(N)=O, CN([CH-]C(=O)O)C(=O)CC(N)=O, 15.107
- hydroxy: CN(CC(=O)O)C(=O)CO, CN([CH-]C(=O)O)C(=O)CO, 15.116
- acetyl: CC(=O)CC(=O)N(C)CC(=O)O, CC(=O)CC(=O)N(C)[CH-]C(=O)O, 15.121
- methoxycarbonyl: COC(=O)CC(=O)N(C)CC(=O)O, COC(=O)CC(=O)N(C)[CH-]C(=O)O, 15.140
- chloro: CN(CC(=O)O)C(=O)CCl, CN([CH-]C(=O)O)C(=O)CCl, 15.147
- 2-hydroxyethyl: CN(CC(=O)O)C(=O)CCCO, CN([CH-]C(=O)O)C(=O)CCCO, 15.155
- acetoxy: CC(=O)OCC(=O)N(C)CC(=O)O, CC(=O)OCC(=O)N(C)[CH-]C(=O)O, 15.201
- hydroxymethyl: CN(CC(=O)O)C(=O)CCO, CN([CH-]C(=O)O)C(=O)CCO, 15.208
- amino: CN(CC(=O)O)C(=O)CN, CN([CH-]C(=O)O)C(=O)CN, 15.245
- fluoro: CN(CC(=O)O)C(=O)CF, CN([CH-]C(=O)O)C(=O)CF, 15.251
- phenyl: CN(CC(=O)O)C(=O)Cc1ccccc1, CN([CH-]C(=O)O)C(=O)Cc1ccccc1, 15.263
- propargyl: C#CCCC(=O)N(C)CC(=O)O, C#CCCC(=O)N(C)[CH-]C(=O)O, 15.267
- methylthio: CSCC(=O)N(C)CC(=O)O, CSCC(=O)N(C)[CH-]C(=O)O, 15.292
- tert-butyl: CN(CC(=O)O)C(=O)CC(C)(C)C, CN([CH-]C(=O)O)C(=O)CC(C)(C)C, 15.295
- ethynyl: C#CCC(=O)N(C)CC(=O)O, C#CCC(=O)N(C)[CH-]C(=O)O, 15.299
- methyl: CCC(=O)N(C)CC(=O)O, CCC(=O)N(C)[CH-]C(=O)O, 15.342
- vinyl: C=CCC(=O)N(C)CC(=O)O, C=CCC(=O)N(C)[CH-]C(=O)O, 15.347
- H: CC(=O)N(C)CC(=O)O, CC(=O)N(C)[CH-]C(=O)O, 15.353
- cyclopropyl: CN(CC(=O)O)C(=O)CC1CC1, CN([CH-]C(=O)O)C(=O)CC1CC1, 15.366
- isopropyl: CC(C)CC(=O)N(C)CC(=O)O, CC(C)CC(=O)N(C)[CH-]C(=O)O, 15.388
- benzyl: CN(CC(=O)O)C(=O)CCc1ccccc1, CN([CH-]C(=O)O)C(=O)CCc1ccccc1, 15.440
- methoxy: COCC(=O)N(C)CC(=O)O, COCC(=O)N(C)[CH-]C(=O)O, 15.444
- aminomethyl: CN(CC(=O)O)C(=O)CCN, CN([CH-]C(=O)O)C(=O)CCN, 15.462
- dimethylamino: CN(C)CC(=O)N(C)CC(=O)O, CN(C)CC(=O)N(C)[CH-]C(=O)O, 15.487
- ethyl: CCCC(=O)N(C)CC(=O)O, CCCC(=O)N(C)[CH-]C(=O)O, 15.635